**Conformers (calculated, isolated molecules, atoms numbered as in the SMILES, hydrogens last, ±0.1 kcal/mol)**

**OCCC1=C[C@@H]1S**

conformer: shape | relative energy (kcal/mol)
1: H8-O1-C2-C3 74°; O1-C2-C3-C4 -61°; C2-C3-C4-C5 124°; C5-C6-S7-H15 -156° | 0.00
2: H8-O1-C2-C3 -73°; O1-C2-C3-C4 64°; C2-C3-C4-C5 102°; C5-C6-S7-H15 -170° | 0.32
3: H8-O1-C2-C3 -54°; O1-C2-C3-C4 66°; C2-C3-C4-C5 8°; C5-C6-S7-H15 -146° | 2.50
4: H8-O1-C2-C3 57°; O1-C2-C3-C4 -65°; C2-C3-C4-C5 -7°; C5-C6-S7-H15 -148° | 2.52

**CC(=O)CCSCC1CC1**

1: C1-C2-C4-C5 175°; C2-C4-C5-S6 -179°; C4-C5-S6-C7 -70°; C5-S6-C7-C8 -62°; S6-C7-C8-C9 95° | 0.00
2: C1-C2-C4-C5 -51°; C2-C4-C5-S6 -52°; C4-C5-S6-C7 -63°; C5-S6-C7-C8 -66°; S6-C7-C8-C9 95° | 0.30
3: C1-C2-C4-C5 -175°; C2-C4-C5-S6 -177°; C4-C5-S6-C7 92°; C5-S6-C7-C8 -67°; S6-C7-C8-C9 94° | 0.33
4: C1-C2-C4-C5 179°; C2-C4-C5-S6 178°; C4-C5-S6-C7 172°; C5-S6-C7-C8 66°; S6-C7-C8-C9 80° | 0.43
5: C1-C2-C4-C5 177°; C2-C4-C5-S6 179°; C4-C5-S6-C7 -180°; C5-S6-C7-C8 -175°; S6-C7-C8-C9 -151° | 0.51

**C=CCC(=C=O)CC(=O)O**

1: C1-C2-C3-C4 -107°; C2-C3-C4-C5 -116°; C3-C4-C7-C8 70°; C4-C7-C8-O9 -81°; C7-C8-O10-H18 -177° | 0.00
2: C1-C2-C3-C4 116°; C2-C3-C4-C5 122°; C3-C4-C7-C8 83°; C4-C7-C8-O9 21°; C7-C8-O10-H18 -178° | 0.33
3: C1-C2-C3-C4 112°; C2-C3-C4-C5 -16°; C3-C4-C7-C8 -68°; C4-C7-C8-O9 -3°; C7-C8-O10-H18 180° | 0.57
4: C1-C2-C3-C4 111°; C2-C3-C4-C5 112°; C3-C4-C7-C8 72°; C4-C7-C8-O9 -136°; C7-C8-O10-H18 178° | 0.89

**O=C(Nc1ccc(Sc2ccccc2)cc1)[C@@H]1CCSCO1**

1: O1-C2-N3-C4 -1°; C2-N3-C4-C5 -178°; C6-C7-S8-C9 -36°; C7-S8-C9-C10 127°; O1-C2-C17-C18 -57°; C2 on C17 equatorial; hydrogen bond N3-H···O22 2.02 Å | 0.00
2: O1-C2-N3-C4 0°; C2-N3-C4-C5 -6°; C6-C7-S8-C9 9°; C7-S8-C9-C10 79°; O1-C2-C17-C18 -60°; C2 on C17 equatorial; hydrogen bond N3-H···O22 2.02 Å | 0.29
3: O1-C2-N3-C4 2°; C2-N3-C4-C5 -180°; C6-C7-S8-C9 113°; C7-S8-C9-C10 -18°; O1-C2-C17-C18 -24°; C2 on C17 axial | 1.77
4: O1-C2-N3-C4 0°; C2-N3-C4-C5 -178°; C6-C7-S8-C9 -51°; C7-S8-C9-C10 -39°; O1-C2-C17-C18 -24°; C2 on C17 axial | 1.80
5: O1-C2-N3-C4 1°; C2-N3-C4-C5 -177°; C6-C7-S8-C9 144°; C7-S8-C9-C10 135°; O1-C2-C17-C18 -23°; C2 on C17 axial | 1.95

**CN(C)c1ccc(/C=C/C2CCCC2)cc1**

1: C1-N2-C4-C5 -164°; C6-C7-C8-C9 -5°; C8-C9-C10-C11 -122° | 0.00
2: C1-N2-C4-C5 -162°; C6-C7-C8-C9 -7°; C8-C9-C10-C11 123° | 0.01
3: C1-N2-C4-C5 -21°; C6-C7-C8-C9 -17°; C8-C9-C10-C11 121° | 0.94
4: C1-N2-C4-C5 -18°; C6-C7-C8-C9 177°; C8-C9-C10-C11 -113° | 1.00
5: C1-N2-C4-C5 -18°; C6-C7-C8-C9 173°; C8-C9-C10-C11 121° | 1.01

**COCC[C@@H](CN)C(=O)OC**

1: C1-O2-C3-C4 -178°; O2-C3-C4-C5 80°; C3-C4-C5-C6 -54°; C4-C5-C6-N7 -57°; C5-C6-N7-H22 -163°; hydrogen bond N7-H···O2 2.23 Å | 0.00
2: C1-O2-C3-C4 79°; O2-C3-C4-C5 58°; C3-C4-C5-C6 167°; C4-C5-C6-N7 57°; C5-C6-N7-H22 49° | 0.03
3: C1-O2-C3-C4 179°; O2-C3-C4-C5 -58°; C3-C4-C5-C6 176°; C4-C5-C6-N7 55°; C5-C6-N7-H22 176° | 0.14
4: C1-O2-C3-C4 -176°; O2-C3-C4-C5 79°; C3-C4-C5-C6 -56°; C4-C5-C6-N7 -56°; C5-C6-N7-H22 83°; hydrogen bond N7-H···O2 2.27 Å | 0.31
5: C1-O2-C3-C4 178°; O2-C3-C4-C5 -60°; C3-C4-C5-C6 178°; C4-C5-C6-N7 -175°; C5-C6-N7-H22 -58° | 0.47